# Conformers of CNc1cccn1C(C)(C)C/N=N/[C@@H]1CCC[C@H]2CCCNC[C@@H]21, calculated (gas phase, atoms numbered as in the SMILES, hydrogens last, ±0.1 kcal/mol)

conformer: shape, relative energy (kcal/mol)
1: C1-N2-C3-C4 -1°; C6-N7-C8-C9 -25°; N7-C8-C11-N12 55°; C8-C11-N12-N13 -125°; N12-N13-C14-C15 -112°; N13 on C14 axial; C19 on C18 equatorial; C23 on C24 equatorial; hydrogen bond N2-H···N12 2.18 Å, 0.00
2: C1-N2-C3-C4 -12°; C6-N7-C8-C9 -9°; N7-C8-C11-N12 -179°; C8-C11-N12-N13 140°; N12-N13-C14-C15 -120°; N13 on C14 axial; C19 on C18 equatorial; C23 on C24 equatorial, 0.10
3: C1-N2-C3-C4 10°; C6-N7-C8-C9 133°; N7-C8-C11-N12 -179°; C8-C11-N12-N13 128°; N12-N13-C14-C15 -115°; N13 on C14 axial; C19 on C18 equatorial; C23 on C24 equatorial, 2.06
4: C1-N2-C3-C4 59°; C6-N7-C8-C9 123°; N7-C8-C11-N12 45°; C8-C11-N12-N13 117°; N12-N13-C14-C15 115°; N13 on C14 axial; C19 on C18 equatorial; C23 on C24 equatorial, 2.22
5: C1-N2-C3-C4 -2°; C6-N7-C8-C9 -130°; N7-C8-C11-N12 70°; C8-C11-N12-N13 122°; N12-N13-C14-C15 -114°; hydrogen bond N2-H···N12 2.03 Å, 7.29